Bond lengths and angles (computed, gas phase, atoms numbered as in the SMILES, hydrogens last):

C[C@@H](CCl)O[N+](=O)[O-]:

bond: length (Å)
C1-C2: 1.510
C2-C3: 1.518
C3-Cl4: 1.780
C2-O5: 1.449
O5-N6: 1.408
N6=O7: 1.206
N6-O8: 1.196

angle: value (degrees)
C1-C2-C3: 113.6
C1-C2-O5: 104.3
C3-C2-O5: 108.1
C2-C3-Cl4: 109.9
C2-O5-N6: 114.6
O5-N6-O7: 117.9
O5-N6-O8: 112.5
O7-N6-O8: 129.6

C=Cc1cc2c(c(F)c1CC)SCCC2:

bond: length (Å)
C1=C2: 1.337
C2-C3: 1.470
C3:C4: 1.394
C4:C5: 1.392
C5:C6: 1.400
C6:C7: 1.394
C7-F8: 1.349
C7:C9: 1.384
C9-C10: 1.505
C10-C11: 1.528
C6-S12: 1.758
S12-C13: 1.806
C13-C14: 1.518
C14-C15: 1.520
C9:C3: 1.407
C15-C5: 1.509

angle: value (degrees)
C1-C2-C3: 125.0
C2-C3-C4: 120.4
C2-C3-C9: 120.6
C4-C3-C9: 119.0
C3-C4-C5: 123.2
C4-C5-C6: 118.4
C4-C5-C15: 119.0
C6-C5-C15: 122.6
C5-C6-C7: 117.7
C5-C6-S12: 125.9
C7-C6-S12: 116.4
C6-C7-F8: 116.7
C6-C7-C9: 124.9
F8-C7-C9: 118.4

CS(=O)(=O)c1ccnc([N+](=O)[O-])c1:

bond: length (Å)
C1-S2: 1.765
S2=O3: 1.430
S2=O4: 1.431
S2-C5: 1.778
C5:C6: 1.387
C6:C7: 1.392
C7:N8: 1.334
N8:C9: 1.314
C9-N10: 1.489
N10=O11: 1.224
N10-O12: 1.212
C9:C13: 1.385
C13:C5: 1.388

angle: value (degrees)
C1-S2-O3: 108.2
C1-S2-O4: 108.4
C1-S2-C5: 102.8
O3-S2-O4: 121.4
O3-S2-C5: 107.4
O4-S2-C5: 107.1
S2-C5-C6: 120.0
S2-C5-C13: 119.6
C6-C5-C13: 120.4
C5-C6-C7: 117.8
C6-C7-N8: 123.1
C7-N8-C9: 116.8
N8-C9-N10: 115.6
N8-C9-C13: 126.4

COc1c(N)cccc1S(=O)(=O)[C@@]12CCC[C@@H]1NCC2:

bond: length (Å)
C1-O2: 1.436
O2-C3: 1.370
C3:C4: 1.404
C4-N5: 1.391
C4:C6: 1.394
C6:C7: 1.388
C7:C8: 1.387
C8:C9: 1.396
C9-S10: 1.778
S10=O11: 1.437
S10=O12: 1.437
S10-C13: 1.791
C13-C14: 1.538
C14-C15: 1.529
C15-C16: 1.525
C16-C17: 1.534
C17-N18: 1.462
N18-C19: 1.464
C19-C20: 1.533
C9:C3: 1.397
C17-C13: 1.570
C20-C13: 1.541

angle: value (degrees)
C1-O2-C3: 113.0
O2-C3-C4: 117.1
O2-C3-C9: 123.0
C4-C3-C9: 119.8
C3-C4-N5: 118.7
C3-C4-C6: 119.2
N5-C4-C6: 122.1
C4-C6-C7: 120.6
C6-C7-C8: 120.4
C7-C8-C9: 119.5
C8-C9-S10: 116.4
C8-C9-C3: 120.4
S10-C9-C3: 123.2
C9-S10-O11: 109.3

CC(=O)[C@@]1(Br)S[C@@]2(C(=O)O)[C@H](F)S[C@H](O)C[C@@H]21:

bond: length (Å)
C1-C2: 1.504
C2=O3: 1.206
C2-C4: 1.521
C4-Br5: 1.968
C4-S6: 1.813
S6-C7: 1.846
C7-C8: 1.526
C8=O9: 1.207
C8-O10: 1.328
C7-C11: 1.525
C11-F12: 1.383
C11-S13: 1.816
S13-C14: 1.861
C14-O15: 1.386
C14-C16: 1.555
C16-C17: 1.508
C17-C4: 1.535
C17-C7: 1.539

angle: value (degrees)
C1-C2-O3: 123.7
C1-C2-C4: 116.7
O3-C2-C4: 119.6
C2-C4-Br5: 105.3
C2-C4-S6: 115.0
C2-C4-C17: 120.0
Br5-C4-S6: 113.4
Br5-C4-C17: 112.4
S6-C4-C17: 90.8
C4-S6-C7: 76.3
S6-C7-C8: 112.0
S6-C7-C11: 119.7
S6-C7-C17: 89.5
C8-C7-C11: 108.1